A distorted molecule: computed positions (Å), relaxed positions (Å), forces (kcal/mol/Å, ±0.2) and work on the way back, half of force times distance (kcal/mol); atoms in the order of the SMILES, hydrogens last

COC(=O)C[C@@H](F)C(=O)O:

C1: at (-2.321, 0.172, -1.787); relaxed (-2.430, 0.184, -1.782); force (-120.6, 13.0, 16.3); work (6.7)
O2: at (-1.976, 0.121, -0.421); relaxed (-1.976, 0.121, -0.421); force (20.2, -2.3, -0.5); work (0.0)
C3: at (-0.656, -0.024, -0.288); relaxed (-0.656, -0.024, -0.288); force (8.0, -0.7, 13.6); work (0.0)
O4: at (0.113, -0.117, -1.209); relaxed (0.113, -0.117, -1.209); force (-0.5, 0.0, 0.5); work (0.0)
C5: at (-0.254, -0.038, 1.165); relaxed (-0.254, -0.038, 1.165); force (1.1, -0.2, -0.4); work (0.0)
C6: at (1.204, -0.388, 1.336); relaxed (1.204, -0.388, 1.336); force (-0.2, -0.2, 0.7); work (0.0)
F7: at (1.434, -1.690, 0.904); relaxed (1.434, -1.690, 0.904); force (-0.1, 0.2, 0.0); work (0.0)
C8: at (2.123, 0.583, 0.605); relaxed (2.123, 0.583, 0.605); force (0.4, -0.4, -0.2); work (0.0)
O9: at (2.048, 1.760, 0.815); relaxed (2.048, 1.760, 0.815); force (0.0, 0.5, 0.1); work (0.0)
O10: at (3.037, 0.042, -0.198); relaxed (3.037, 0.042, -0.198); force (-0.3, -0.3, 0.1); work (0.0)
H11: at (-1.971, 1.028, -2.288); relaxed (-1.971, 1.028, -2.288); force (20.6, 18.9, -11.2); work (0.0)
H12: at (-2.172, -0.732, -2.304); relaxed (-2.172, -0.732, -2.304); force (15.7, -22.5, -11.4); work (0.0)
H13: at (-3.504, 0.306, -1.723); relaxed (-3.504, 0.306, -1.723); force (55.3, -6.3, -7.4); work (0.0)
H14: at (-0.878, -0.743, 1.711); relaxed (-0.878, -0.743, 1.711); force (-0.1, -0.1, 0.1); work (0.0)
H15: at (-0.429, 0.953, 1.582); relaxed (-0.429, 0.953, 1.582); force (0.0, 0.0, -0.3); work (0.0)
H16: at (1.475, -0.348, 2.391); relaxed (1.475, -0.348, 2.391); force (0.1, -0.1, -0.1); work (0.0)
H17: at (2.836, -0.897, -0.297); relaxed (2.836, -0.897, -0.297); force (0.2, 0.2, 0.0); work (0.0)

Sum of the work: 6.7 kcal/mol. Energy above the relaxed shape: 7.2 kcal/mol